Calculated conformers (gas phase, atoms numbered as in the SMILES, hydrogens last, from a machine-learned potential, ±0.1 kcal/mol)

**COC(=O)CC(=O)CC(O)O**

| conformer | shape | ΔE (kcal/mol) |
| --- | --- | --- |
| 1 | C1-O2-C3-O4 0°; O2-C3-C5-C6 176°; C3-C5-C6-O7 -121°; C5-C6-C8-C9 113°; C6-C8-C9-O10 -58°; hydrogen bond O11-H···O7 2.01 Å | 0.00 |
| 2 | C1-O2-C3-O4 0°; O2-C3-C5-C6 -175°; C3-C5-C6-O7 118°; C5-C6-C8-C9 -115°; C6-C8-C9-O10 -64°; hydrogen bond O10-H···O7 2.00 Å | 0.00 |
| 3 | C1-O2-C3-O4 5°; O2-C3-C5-C6 91°; C3-C5-C6-O7 -125°; C5-C6-C8-C9 -124°; C6-C8-C9-O10 -64°; hydrogen bond O10-H···O7 1.99 Å | 0.12 |
| 4 | C1-O2-C3-O4 -4°; O2-C3-C5-C6 -80°; C3-C5-C6-O7 -3°; C5-C6-C8-C9 117°; C6-C8-C9-O10 -59°; hydrogen bond O11-H···O7 2.00 Å | 0.76 |

**COC(=O)CC(=O)C[C@H](O)c1ccc(F)cc1**

| conformer | shape | ΔE (kcal/mol) |
| --- | --- | --- |
| 1 | C1-O2-C3-O4 0°; O2-C3-C5-C6 168°; C3-C5-C6-O7 -105°; C5-C6-C8-C9 -159°; C6-C8-C9-O10 -65°; hydrogen bond O10-H···O7 2.05 Å | 0.00 |
| 2 | C1-O2-C3-O4 -4°; O2-C3-C5-C6 -85°; C3-C5-C6-O7 5°; C5-C6-C8-C9 -171°; C6-C8-C9-O10 -62°; hydrogen bond O10-H···O7 2.07 Å | 0.85 |
| 3 | C1-O2-C3-O4 0°; O2-C3-C5-C6 37°; C3-C5-C6-O7 -117°; C5-C6-C8-C9 -161°; C6-C8-C9-O10 -64°; hydrogen bond O10-H···O7 2.04 Å | 1.02 |
| 4 | C1-O2-C3-O4 0°; O2-C3-C5-C6 -37°; C3-C5-C6-O7 -87°; C5-C6-C8-C9 -168°; C6-C8-C9-O10 -62°; hydrogen bond O10-H···O7 2.06 Å | 1.05 |
| 5 | C1-O2-C3-O4 0°; O2-C3-C5-C6 -157°; C3-C5-C6-O7 109°; C5-C6-C8-C9 172°; C6-C8-C9-O10 62°; hydrogen bond O10-H···O7 2.11 Å | 1.15 |